## Reaction energies (computed, isolated molecules, 298.15 K, ±0.6 kcal/mol)

reaction	type	heat of reaction (kcal/mol)	ΔG (kcal/mol)
CCCS(=O)(=O)NCF + chlorine (ClCl) → CCCS(=O)(=O)NC(F)Cl + hydrogen chloride (Cl)	chlorination of a saturated carbon	-27.7	-27.0
CCCS(=O)(=O)NCF + methane (C) → propane (CCC) + CS(=O)(=O)NCF	exchange of groups with methane	3.9	2.3
CCCS(=O)(=O)NCF + chlorine (ClCl) → CC(Cl)CS(=O)(=O)NCF + hydrogen chloride (Cl)	chlorination of a saturated carbon	-28.1	-26.5
CCCS(=O)(=O)NCF + methane (C) → ethane (CC) + CCS(=O)(=O)NCF	exchange of groups with methane	2.6	1.8
CC(=O)NC1CS1 + hydrogen peroxide (OO) → CC(=O)NC1CS1=O + water (O)	oxidation of the sulfur atom with hydrogen peroxide	-51.3	-49.6
CC(=O)NC1CS1 + methane (C) → ethane (CC) + O=CNC1CS1	exchange of groups with methane	9.1	9.0
CC(=O)NC1CS1 + chlorine (ClCl) → CC(=O)NC1SC1Cl + hydrogen chloride (Cl)	chlorination of a saturated carbon	-28.7	-27.9
CC(=O)NC1CS1 + water (O) → acetic acid (CC(=O)O) + NC1CS1	hydrolysis of the C(=O)-N bond	1.3	0.7
CC(=O)NC1CS1 + chlorine (ClCl) → O=C(CCl)NC1CS1 + hydrogen chloride (Cl)	chlorination of a saturated carbon	-27.1	-25.9
CCNC(=O)CCN + chlorine (ClCl) → CCNC(=O)C(Cl)CN + hydrogen chloride (Cl)	chlorination of a saturated carbon	-28.5	-27.8
CCNC(=O)CCN + water (O) → ethylamine (CCN) + NCCC(=O)O	hydrolysis of the C(=O)-N bond	7.1	5.5
CCNC(=O)CCN + methane (C) → CCNC(=O)CC + methylamine (CN)	exchange of groups with methane	7.0	4.1
CCNC(=O)CCN + chlorine (ClCl) → CCNC(=O)CC(N)Cl + hydrogen chloride (Cl)	chlorination of a saturated carbon	-35.7	-34.9